Calculated reaction energies (isolated molecules, 298.15 K, ±3 kJ/mol)

| reaction | ΔH (kJ/mol) | ΔG (kJ/mol) |
| --- | --- | --- |
| CC(=O)OCNCc1ccccc1 + water (O) ⇌ acetic acid (CC(=O)O) + OCNCc1ccccc1 | 24 | 14 |